Isomers, calculated (isolated molecules, 298.15 K)

C3H5FO (±0.15 kcal/mol):

isomer	enthalpy above the lowest of these (kcal/mol)
O[C@@H]1C[C@H]1F	0.0
O[C@@H]1C[C@@H]1F	1.3

C15H14BF2NO4S (±0.3 kcal/mol):

isomer	enthalpy above the lowest of these (kcal/mol)
COC(=O)c1cncc2cc(B(O)O)c(S[C@@H]3C[C@H]3C(F)F)cc12	0.0
COC(=O)c1cncc2cc(B(O)O)c(S[C@@H]3C[C@@H]3C(F)F)cc12	4.7

C12H15NO3S (±0.3 kcal/mol):

isomer	enthalpy above the lowest of these (kcal/mol)
CC(=O)Nc1cccc(/C=C/CS(C)(=O)=O)c1	0.0
CC(=O)Nc1cccc(/C=C\CS(C)(=O)=O)c1	0.1

C6H12OSi (±0.18 kcal/mol):

isomer	enthalpy above the lowest of these (kcal/mol)
[SiH3][C@@H]1O[C@H]1C1CCC1	0.0
[SiH3][C@@H]1O[C@@H]1C1CCC1	1.7

C7H12N2O3 (±0.2 kcal/mol):

isomer	enthalpy above the lowest of these (kcal/mol)
CC(=O)NC[C@@H](O)[C@@H](O)CC#N	0.0
CC(=O)NC[C@@H](O)[C@H](O)CC#N	1.0

C7H11NO5S (±0.6 kcal/mol):

isomer	enthalpy above the lowest of these (kcal/mol)
CC(=O)NCC(=O)OC(=O)C[S@@](C)=O	0.0
CC(=O)NCC(=O)/C=C(\O)S(C)(=O)=O	10.4
CC(=O)CCC(=O)O/N=C/S(C)(=O)=O	50.6